## Calculated isomers (gas phase, 298.15 K)

### C11H12N2O2 (±0.03 eV)

isomer: ΔH relative to the lowest isomer listed (eV)
CO[C@@H](Cc1cccnc1)c1cnco1: 2.076
C=C[C@@H]1CC[C@H](C#CC#N)C[C@H]1[N+](=O)[O-]: 5.724
C#CCN(C)c1ncc(C(=O)O)cc1C: 2.388
Cc1cc(NO)cc2cc(CO)cnc12: 2.360
CC(C)c1cnc(Oc2ccoc2)cn1: 2.215
CC(=O)OCc1cccc2[nH]c(C)nc12: 0.000

### C5H9NO3 (±0.008 eV)

NC(=O)[C@@H]1C[C@H](O)CO1: 0.000
NC(=O)[C@@H]1C[C@@H](O)CO1: 0.045

### C10H15N5O4S (±0.013 eV)

C[C@@H](CC=O)n1cnc(C(=O)O[C@H](CN)SC(N)=O)n1: 0.000
C[C@@H](CC=O)n1cnc(C(=O)O[C@@H](CN)SC(N)=O)n1: 0.024

### C17H21ClO2 (±0.013 eV)

CC(=O)c1cccc2c1C[C@@H]1OCCC[C@H](Cl)C[C@H]1C2: 0.062
CC(=O)c1cccc2c1C[C@@H]1OCCC[C@H](Cl)C[C@@H]1C2: 0.150
CC(=O)c1cccc2c1C[C@@H]1OCCC[C@@H](Cl)C[C@@H]1C2: 0.021
CC(=O)c1cccc2c1C[C@@H]1OCCC[C@@H](Cl)C[C@H]1C2: 0.000

### C7H14S (±0.016 eV)

C[C@@H]1CCCCCS1: 0.150
CC(C)[C@@H]1CCSC1: 0.000
CCC/C=C/CSC: 0.763
CC(C)(C)C/C=C\S: 0.533
C=CC(C)(C)CSC: 0.781

### C10H14O4 (±0.01 eV)

CC(=O)CC[C@@H](O)[C@@H](O)c1ccco1: 0.000
CC(=O)CC[C@@H](O)[C@H](O)c1ccco1: 0.005

### C10H19N3S (±0.01 eV)

C1C[C@@H]2NC[C@@H]3CSCN[C@@H]3[C@@H]2CN1: 0.453
C1C[C@@H]2NC[C@H]3CSCN[C@@H]3[C@H]2CN1: 0.000
C1C[C@@H]2NC[C@@H]3CSCN[C@H]3[C@H]2CN1: 0.395
C1C[C@@H]2NC[C@@H]3CSCN[C@@H]3[C@H]2CN1: 0.215

### C9H12O5 (±0.03 eV)

COC(=O)C[C@@](O)(OC)c1ccco1: 1.823
CC(=O)C/C(O)=C/C(=O)COC(C)=O: 0.979
CO[C@@](O)(CCC(=O)O)c1ccco1: 1.352
COC(=O)[C@@H]1CC[C@@H](CC(=O)O)C1=O: 0.232
C=C(C)CC(=O)OC(=O)COC(C)=O: 0.954
CC(=O)O[C@@H]1CCC(=O)[C@H](C(=O)O)C1: 0.000